## Computed effects of one substituent (isolated molecules, 298.15 K, ±0.02 eV)

### Bond dissociation enthalpy

| substituent | molecule | product | bond dissociation enthalpy (eV) |
| --- | --- | --- | --- |
| cyclopropyl | CN(CC1CC1)C(=O)CC(F)(F)F | CN([C]=O)CC1CC1 + [CH2]C(F)(F)F | 3.676 |
| isopropyl | CC(C)CN(C)C(=O)CC(F)(F)F | CC(C)CN(C)[C]=O + [CH2]C(F)(F)F | 3.685 |
| ethynyl | C#CCN(C)C(=O)CC(F)(F)F | C#CCN(C)[C]=O + [CH2]C(F)(F)F | 3.687 |
| methylthio | CSCN(C)C(=O)CC(F)(F)F | CSCN(C)[C]=O + [CH2]C(F)(F)F | 3.687 |
| methyl | CCN(C)C(=O)CC(F)(F)F | CCN(C)[C]=O + [CH2]C(F)(F)F | 3.688 |
| phenyl | CN(Cc1ccccc1)C(=O)CC(F)(F)F | CN([C]=O)Cc1ccccc1 + [CH2]C(F)(F)F | 3.690 |
| tert-butyl | CN(CC(C)(C)C)C(=O)CC(F)(F)F | CN([C]=O)CC(C)(C)C + [CH2]C(F)(F)F | 3.691 |
| acetoxy | CC(=O)OCN(C)C(=O)CC(F)(F)F | CC(=O)OCN(C)[C]=O + [CH2]C(F)(F)F | 3.691 |
| aminomethyl | CN(CCN)C(=O)CC(F)(F)F | CN([C]=O)CCN + [CH2]C(F)(F)F | 3.696 |
| trifluoromethyl | CN(CC(F)(F)F)C(=O)CC(F)(F)F | CN([C]=O)CC(F)(F)F + [CH2]C(F)(F)F | 3.705 |
| cyano | CN(CC#N)C(=O)CC(F)(F)F | CN([C]=O)CC#N + [CH2]C(F)(F)F | 3.706 |
| mercapto | CN(CS)C(=O)CC(F)(F)F | CN([C]=O)CS + [CH2]C(F)(F)F | 3.721 |
| chloro | CN(CCl)C(=O)CC(F)(F)F | CN([C]=O)CCl + [CH2]C(F)(F)F | 3.723 |
| hydroxy | CN(CO)C(=O)CC(F)(F)F | CN([C]=O)CO + [CH2]C(F)(F)F | 3.733 |
| hydroxymethyl | CN(CCO)C(=O)CC(F)(F)F | CN([C]=O)CCO + [CH2]C(F)(F)F | 3.734 |
| formyl | CN(CC=O)C(=O)CC(F)(F)F | CN([C]=O)CC=O + [CH2]C(F)(F)F | 3.736 |
| benzyl | CN(CCc1ccccc1)C(=O)CC(F)(F)F | CN([C]=O)CCc1ccccc1 + [CH2]C(F)(F)F | 3.738 |
| methylsulfonyl | CN(CS(C)(=O)=O)C(=O)CC(F)(F)F | CN([C]=O)CS(C)(=O)=O + [CH2]C(F)(F)F | 3.739 |
| acetyl | CC(=O)CN(C)C(=O)CC(F)(F)F | CC(=O)CN(C)[C]=O + [CH2]C(F)(F)F | 3.748 |
| carbamoyl | CN(CC(N)=O)C(=O)CC(F)(F)F | CN([C]=O)CC(N)=O + [CH2]C(F)(F)F | 3.763 |

| substituent | molecule | product | bond dissociation enthalpy (eV) |
| --- | --- | --- | --- |
| trimethylsilyl | C[Si](C)(C)CC(O)c1ccc(F)cc1 | C[Si](C)(C)C[CH]c1ccc(F)cc1 + [OH] | 3.552 |
| H | CC(O)c1ccc(F)cc1 | C[CH]c1ccc(F)cc1 + [OH] | 3.633 |
| methylsulfonyl | CS(=O)(=O)CC(O)c1ccc(F)cc1 | CS(=O)(=O)C[CH]c1ccc(F)cc1 + [OH] | 3.659 |
| phenyl | OC(Cc1ccccc1)c1ccc(F)cc1 | [OH] + Fc1ccc([CH]Cc2ccccc2)cc1 | 3.708 |
| carbamoyl | NC(=O)CC(O)c1ccc(F)cc1 | NC(=O)C[CH]c1ccc(F)cc1 + [OH] | 3.744 |
| acetyl | CC(=O)CC(O)c1ccc(F)cc1 | CC(=O)C[CH]c1ccc(F)cc1 + [OH] | 3.749 |

### Proton affinity

| substituent | molecule | product | proton affinity (eV) |
| --- | --- | --- | --- |
| nitro | CN(C)C(=O)C[N+](=O)[O-] | CN(C)C(=[OH+])C[N+](=O)[O-] | 9.091 |
| trifluoromethyl | CN(C)C(=O)CC(F)(F)F | CN(C)C(=[OH+])CC(F)(F)F | 9.153 |
| cyanomethyl | CN(C)C(=O)CCC#N | CN(C)C(=[OH+])CCC#N | 9.207 |
| bromo | CN(C)C(=O)CBr | CN(C)C(=[OH+])CBr | 9.310 |
| 4-pyridyl | CN(C)C(=O)Cc1ccncc1 | CN(C)C(=[OH+])Cc1ccncc1 | 9.481 |
| ethynyl | C#CCC(=O)N(C)C | C#CCC(=[OH+])N(C)C | 9.513 |
| silyl | CN(C)C(=O)C[SiH3] | CN(C)C(=[OH+])C[SiH3] | 9.530 |
| carboxy | CN(C)C(=O)CC(=O)O | CN(C)C(=[OH+])CC(=O)O | 9.563 |
| acetoxy | CC(=O)OCC(=O)N(C)C | CC(=O)OCC(=[OH+])N(C)C | 9.596 |
| 4-chlorophenyl | CN(C)C(=O)Cc1ccc(Cl)cc1 | CN(C)C(=[OH+])Cc1ccc(Cl)cc1 | 9.617 |
| propargyl | C#CCCC(=O)N(C)C | C#CCCC(=[OH+])N(C)C | 9.624 |
| tert-butyl | CN(C)C(=O)CC(C)(C)C | CN(C)C(=[OH+])CC(C)(C)C | 9.673 |
| methoxy | COCC(=O)N(C)C | COCC(=[OH+])N(C)C | 9.714 |
| hydroxymethyl | CN(C)C(=O)CCO | CN(C)C(=[OH+])CCO | 9.720 |
| benzyl | CN(C)C(=O)CCc1ccccc1 | CN(C)C(=[OH+])CCc1ccccc1 | 9.731 |
| cyclopropyl | CN(C)C(=O)CC1CC1 | CN(C)C(=[OH+])CC1CC1 | 9.764 |
| methoxycarbonyl | COC(=O)CC(=O)N(C)C | COC(=O)CC(=[OH+])N(C)C | 9.807 |
| amino | CN(C)C(=O)CN | CN(C)C(=[OH+])CN | 9.877 |
| 4-aminophenyl | CN(C)C(=O)Cc1ccc(N)cc1 | CN(C)C(=[OH+])Cc1ccc(N)cc1 | 9.914 |
| methoxymethyl | COCCC(=O)N(C)C | COCCC(=[OH+])N(C)C | 9.943 |